# Computed bond lengths and angles (gas phase, atoms numbered as in the SMILES, hydrogens last)

## c1nncc2c1CCOCC2

bond,length (Å)
C1:N2,1.330
N2:N3,1.331
N3:C4,1.330
C4:C5,1.396
C5:C6,1.387
C6-C7,1.500
C7-C8,1.526
C8-O9,1.412
O9-C10,1.412
C10-C11,1.526
C6:C1,1.396
C11-C5,1.500
C1-H12,1.083
C4-H13,1.083
C7-H14,1.093
C7-H15,1.091
C8-H16,1.096
C8-H17,1.088
C10-H18,1.096
C10-H19,1.088
C11-H20,1.091
C11-H21,1.093

angle,value (degrees)
N2-C1-C6,125.1
C1-N2-N3,118.8
N2-N3-C4,118.8
N3-C4-C5,125.1
C4-C5-C6,116.0
C4-C5-C11,120.9
C6-C5-C11,123.1
C5-C6-C7,123.0
C5-C6-C1,116.0
C7-C6-C1,120.9
C6-C7-C8,114.2
C7-C8-O9,113.8
C8-O9-C10,114.9
O9-C10-C11,113.8

## CC(=O)[C@@]12CCS[C@@H]3CCCOC[C@@]31CC2

bond,length (Å)
C1-C2,1.517
C2=O3,1.212
C2-C4,1.533
C4-C5,1.519
C5-C6,1.535
C6-S7,1.826
S7-C8,1.849
C8-C9,1.534
C9-C10,1.529
C10-C11,1.524
C11-O12,1.417
O12-C13,1.417
C13-C14,1.540
C14-C15,1.554
C15-C16,1.555
C14-C4,1.552
C16-C4,1.564
C14-C8,1.519
C1-H17,1.086
C1-H18,1.090
C1-H19,1.088
C5-H20,1.091
C5-H21,1.090
C6-H22,1.091
C6-H23,1.089
C8-H24,1.085
C9-H25,1.092
C9-H26,1.094
C10-H27,1.092
C10-H28,1.090
C11-H29,1.090
C11-H30,1.096
C13-H31,1.091
C13-H32,1.090
C15-H33,1.085
C15-H34,1.087
C16-H35,1.087
C16-H36,1.089

angle,value (degrees)
C1-C2-O3,119.8
C1-C2-C4,115.1
O3-C2-C4,124.9
C2-C4-C5,108.9
C2-C4-C14,115.7
C2-C4-C16,101.8
C5-C4-C14,112.5
C5-C4-C16,129.5
C14-C4-C16,87.5
C4-C5-C6,106.1
C5-C6-S7,116.2
C6-S7-C8,105.4
S7-C8-C9,107.6
S7-C8-C14,107.6

## CP(C)[C@H]1CN[C@@H](P(C)C)NC1

bond,length (Å)
C1-P2,1.838
P2-C3,1.837
P2-C4,1.855
C4-C5,1.536
C5-N6,1.461
N6-C7,1.460
C7-P8,1.862
P8-C9,1.843
P8-C10,1.836
C7-N11,1.460
N11-C12,1.459
C12-C4,1.536
C1-H13,1.090
C1-H14,1.089
C1-H15,1.092
C3-H16,1.089
C3-H17,1.090
C3-H18,1.092
C4-H19,1.097
C5-H20,1.090
C5-H21,1.094
N6-H22,1.014
C7-H23,1.097
C9-H24,1.091
C9-H25,1.091
C9-H26,1.089
C10-H27,1.089
C10-H28,1.089
C10-H29,1.090
N11-H30,1.014
C12-H31,1.094
C12-H32,1.090

angle,value (degrees)
C1-P2-C3,98.4
C1-P2-C4,99.4
C3-P2-C4,99.6
P2-C4-C5,111.1
P2-C4-C12,111.5
C5-C4-C12,107.6
C4-C5-N6,113.4
C5-N6-C7,111.2
N6-C7-P8,113.9
N6-C7-N11,115.6
P8-C7-N11,108.7
C7-P8-C9,100.3
C7-P8-C10,99.1
C9-P8-C10,98.7

## CP(C)[C@H]1CN[C@H](P(C)C)NC1

bond,length (Å)
C1-P2,1.839
P2-C3,1.839
P2-C4,1.851
C4-C5,1.532
C5-N6,1.465
N6-C7,1.449
C7-P8,1.859
P8-C9,1.833
P8-C10,1.836
C7-N11,1.462
N11-C12,1.462
C12-C4,1.526
C1-H13,1.092
C1-H14,1.089
C1-H15,1.090
C3-H16,1.089
C3-H17,1.092
C3-H18,1.090
C4-H19,1.096
C5-H20,1.094
C5-H21,1.090
N6-H22,1.014
C7-H23,1.104
C9-H24,1.090
C9-H25,1.089
C9-H26,1.089
C10-H27,1.091
C10-H28,1.089
C10-H29,1.089
N11-H30,1.013
C12-H31,1.102
C12-H32,1.090

angle,value (degrees)
C1-P2-C3,98.3
C1-P2-C4,99.4
C3-P2-C4,99.5
P2-C4-C5,111.1
P2-C4-C12,110.7
C5-C4-C12,108.7
C4-C5-N6,113.1
C5-N6-C7,110.7
N6-C7-P8,114.6
N6-C7-N11,110.8
P8-C7-N11,108.3
C7-P8-C9,98.9
C7-P8-C10,100.5
C9-P8-C10,99.8

## Nc1cc(-c2ccccc2)cc(C(F)(F)F)c1

bond,length (Å)
N1-C2,1.392
C2:C3,1.396
C3:C4,1.393
C4-C5,1.479
C5:C6,1.397
C6:C7,1.390
C7:C8,1.391
C8:C9,1.391
C9:C10,1.389
C4:C11,1.396
C11:C12,1.388
C12-C13,1.500
C13-F14,1.341
C13-F15,1.339
C13-F16,1.337
C12:C17,1.388
C17:C2,1.395
C10:C5,1.397
N1-H18,1.006
N1-H19,1.006
C3-H20,1.083
C6-H21,1.082
C7-H22,1.081
C8-H23,1.081
C9-H24,1.081
C10-H25,1.082
C11-H26,1.080
C17-H27,1.081

angle,value (degrees)
N1-C2-C3,120.5
N1-C2-C17,120.4
C3-C2-C17,119.1
C2-C3-C4,121.3
C3-C4-C5,120.3
C3-C4-C11,119.2
C5-C4-C11,120.4
C4-C5-C6,120.7
C4-C5-C10,120.6
C6-C5-C10,118.7
C5-C6-C7,120.7
C6-C7-C8,120.2
C7-C8-C9,119.6
C8-C9-C10,120.2

## N#Cc1ccc(-c2ccc(F)cc2)s1

bond,length (Å)
N1#C2,1.159
C2-C3,1.418
C3:C4,1.373
C4:C5,1.412
C5:C6,1.375
C6-C7,1.466
C7:C8,1.398
C8:C9,1.388
C9:C10,1.383
C10-F11,1.340
C10:C12,1.384
C12:C13,1.388
C6:S14,1.720
S14:C3,1.720
C13:C7,1.398
C4-H15,1.078
C5-H16,1.079
C8-H17,1.082
C9-H18,1.079
C12-H19,1.080
C13-H20,1.081

angle,value (degrees)
N1-C2-C3,179.7
C2-C3-C4,127.2
C2-C3-S14,121.1
C4-C3-S14,111.7
C3-C4-C5,112.2
C4-C5-C6,113.2
C5-C6-C7,128.1
C5-C6-S14,111.1
C7-C6-S14,120.9
C6-C7-C8,121.1
C6-C7-C13,120.0
C8-C7-C13,118.8
C7-C8-C9,120.9
C8-C9-C10,118.5